Calculated bond lengths and angles (gas phase, atoms numbered as in the SMILES, hydrogens last)

C=CCCC(OC)(OC)SC:

bond	length (Å)
C1=C2	1.333
C2-C3	1.498
C3-C4	1.529
C4-C5	1.526
C5-O6	1.403
O6-C7	1.423
C5-O8	1.401
O8-C9	1.422
C5-S10	1.834
S10-C11	1.801
C1-H12	1.083
C1-H13	1.081
C2-H14	1.083
C3-H15	1.092
C3-H16	1.092
C4-H17	1.091
C4-H18	1.090
C7-H19	1.086
C7-H20	1.090
C7-H21	1.090
C9-H22	1.089
C9-H23	1.089
C9-H24	1.086
C11-H25	1.088
C11-H26	1.087
C11-H27	1.088

angle	value (degrees)
C1-C2-C3	123.7
C2-C3-C4	115.1
C3-C4-C5	116.8
C4-C5-O6	114.6
C4-C5-O8	104.2
C4-C5-S10	113.1
O6-C5-O8	111.8
O6-C5-S10	100.7
O8-C5-S10	112.7
C5-O6-C7	115.1
C5-O8-C9	115.7
C5-S10-C11	98.9

O=C(O)C[C@@H](c1ccccc1)[C@@H]1CO1:

bond	length (Å)
O1=C2	1.203
C2-O3	1.348
C2-C4	1.503
C4-C5	1.527
C5-C6	1.511
C6:C7	1.397
C7:C8	1.390
C8:C9	1.391
C9:C10	1.390
C10:C11	1.391
C5-C12	1.507
C12-C13	1.458
C13-O14	1.434
C11:C6	1.393
O14-C12	1.428
O3-H15	0.966
C4-H16	1.093
C4-H17	1.089
C5-H18	1.091
C7-H19	1.083
C8-H20	1.081
C9-H21	1.081
C10-H22	1.081
C11-H23	1.082
C12-H24	1.086
C13-H25	1.083
C13-H26	1.082

angle	value (degrees)
O1-C2-O3	122.6
O1-C2-C4	125.5
O3-C2-C4	111.9
C2-C4-C5	111.8
C4-C5-C6	112.3
C4-C5-C12	109.5
C6-C5-C12	110.8
C5-C6-C7	120.9
C5-C6-C11	120.5
C7-C6-C11	118.7
C6-C7-C8	120.8
C7-C8-C9	120.1
C8-C9-C10	119.6
C9-C10-C11	120.2

O=C(O)C[C@@H](c1ccccc1)[C@H]1CO1:

bond	length (Å)
O1=C2	1.204
C2-O3	1.347
C2-C4	1.504
C4-C5	1.529
C5-C6	1.509
C6:C7	1.396
C7:C8	1.391
C8:C9	1.391
C9:C10	1.390
C10:C11	1.391
C5-C12	1.516
C12-C13	1.460
C13-O14	1.434
C11:C6	1.395
O14-C12	1.431
O3-H15	0.965
C4-H16	1.090
C4-H17	1.092
C5-H18	1.092
C7-H19	1.080
C8-H20	1.081
C9-H21	1.081
C10-H22	1.081
C11-H23	1.083
C12-H24	1.084
C13-H25	1.082
C13-H26	1.082

angle	value (degrees)
O1-C2-O3	122.5
O1-C2-C4	126.1
O3-C2-C4	111.5
C2-C4-C5	112.9
C4-C5-C6	111.7
C4-C5-C12	109.3
C6-C5-C12	113.1
C5-C6-C7	121.7
C5-C6-C11	119.7
C7-C6-C11	118.6
C6-C7-C8	120.5
C7-C8-C9	120.4
C8-C9-C10	119.6
C9-C10-C11	120.0

CN(C)CC(=O)NCS(C)(=O)=O:

bond	length (Å)
C1-N2	1.454
N2-C3	1.458
N2-C4	1.452
C4-C5	1.518
C5=O6	1.219
C5-N7	1.358
N7-C8	1.425
C8-S9	1.800
S9-C10	1.764
S9=O11	1.434
S9=O12	1.437
C1-H13	1.099
C1-H14	1.088
C1-H15	1.088
C3-H16	1.088
C3-H17	1.089
C3-H18	1.099
C4-H19	1.091
C4-H20	1.097
N7-H21	1.010
C8-H22	1.088
C8-H23	1.089
C10-H24	1.088
C10-H25	1.086
C10-H26	1.086

angle	value (degrees)
C1-N2-C3	110.3
C1-N2-C4	111.0
C3-N2-C4	110.6
N2-C4-C5	112.7
C4-C5-O6	122.6
C4-C5-N7	113.9
O6-C5-N7	123.5
C5-N7-C8	121.7
N7-C8-S9	112.8
C8-S9-C10	104.7
C8-S9-O11	106.7
C8-S9-O12	107.2
C10-S9-O11	108.6
C10-S9-O12	108.2

N#CCCO/C=C\C(F)F:

bond	length (Å)
N1#C2	1.156
C2-C3	1.461
C3-C4	1.518
C4-O5	1.419
O5-C6	1.358
C6=C7	1.331
C7-C8	1.482
C8-F9	1.363
C8-F10	1.363
C3-H11	1.089
C3-H12	1.089
C4-H13	1.092
C4-H14	1.092
C6-H15	1.083
C7-H16	1.079
C8-H17	1.086

angle	value (degrees)
N1-C2-C3	178.2
C2-C3-C4	110.6
C3-C4-O5	106.3
C4-O5-C6	114.3
O5-C6-C7	122.3
C6-C7-C8	123.1
C7-C8-F9	110.1
C7-C8-F10	110.2
F9-C8-F10	106.2